## Reaction enthalpies from bond strengths (computed, isolated molecules, 298.15 K, bond dissociation enthalpies in kcal/mol, ±0.5 kcal/mol)

CC(C)C1CC(=O)N1 + BrBr -> CBr + CC(Br)C1CC(=O)N1
Broken: C-C in CC(C)C1CC(=O)N1 88.8, Br-Br in BrBr 46.0
Formed: C-Br in CBr 70.2, C-Br in CC(Br)C1CC(=O)N1 71.2
ΔH = 134.8 - 141.4 = -6.6 kcal/mol